## Geometry and vibrations, computed (isolated molecules, Å, at the energy minimum)

### CN(/C=C\CCl)C[C@H]1CO1, C7H12ClNO

22
CN(/C=C\CCl)C[C@H]1CO1
C -1.58 1.72 -0.63
H 1.46 0.31 -1.29
N -0.86 0.53 -0.22
H -1.99 1.57 -1.63
H -2.40 1.95 0.05
H 1.95 1.05 1.69
H -1.25 -2.71 -1.07
H -0.17 -0.26 1.59
C -0.74 -1.93 -0.54
H 1.16 -1.60 0.44
H 3.09 0.61 -0.50
H 0.87 -3.25 -0.10
H -0.56 1.44 1.61
H -2.02 -0.59 -1.47
C -1.22 -0.68 -0.74
O 1.60 2.08 -0.13
C 2.02 0.75 -0.48
C 0.40 -2.36 0.30
Cl -0.09 -2.85 1.99
C 1.35 1.01 0.79
C -0.10 0.65 1.01
H -0.90 2.56 -0.67

Vibrational wavenumbers, cm⁻¹: 33, 76, 84, 106, 112, 152, 212, 245, 281, 340, 370, 441, 492, 601, 661, 674, 750, 763, 850, 866, 935, 948, 964, 996, 1021, 1080, 1109, 1124, 1153, 1167, 1175, 1196, 1226, 1277, 1282, 1290, 1345, 1402, 1423, 1438, 1455, 1479, 1497, 1512, 1514, 1526, 1533, 1692, 3002, 3030, 3102, 3102, 3113, 3114, 3127, 3145, 3165, 3173, 3200, 3214
Zero-point energy: 486.6 kJ/mol
Entropy at 298.15 K (vibrations below 60 cm^-1 counted as 60): 440.9 J/(mol K)
Rotational constants (GHz): 1.617, 0.718, 0.602

### CN(/C=C/CCl)CCO, C6H12ClNO

21
CN(/C=C/CCl)CCO
H 0.96 -2.21 0.55
C -0.76 -3.23 -0.36
H -1.21 1.85 1.29
H -0.90 1.33 -1.39
H -1.34 -0.68 -0.80
H 2.23 -0.14 0.01
C -0.20 2.80 -0.03
H -0.41 3.62 -0.72
H 0.84 1.61 -1.50
C -0.00 1.51 -0.80
O -1.29 2.70 0.85
H 0.72 3.07 0.52
C 1.50 0.30 0.70
H 1.46 -0.32 1.60
Cl -1.50 -4.03 1.09
C 0.04 -2.04 0.01
C -0.41 -0.81 -0.26
H -0.16 -4.01 -0.83
H 1.84 1.29 0.98
H -1.59 -2.98 -1.01
N 0.18 0.39 0.11

Vibrational wavenumbers, cm⁻¹: 33, 59, 90, 112, 156, 205, 246, 293, 311, 363, 408, 438, 452, 516, 604, 696, 815, 827, 889, 906, 968, 982, 1080, 1094, 1117, 1124, 1153, 1183, 1221, 1252, 1262, 1284, 1332, 1373, 1377, 1388, 1411, 1443, 1461, 1490, 1494, 1503, 1517, 1529, 1705, 2989, 2991, 3014, 3092, 3097, 3099, 3107, 3147, 3154, 3164, 3202, 3782
Zero-point energy: 472.5 kJ/mol
Entropy at 298.15 K (vibrations below 60 cm^-1 counted as 60): 431.7 J/(mol K)
Rotational constants (GHz): 2.952, 0.474, 0.449

### CN(/C=C\CCl)CF, C5H9ClFN

17
CN(/C=C\CCl)CF
H -2.14 1.15 -1.55
C -0.99 -0.49 0.07
N -0.49 0.74 -0.34
H -0.65 0.85 -2.46
H 1.02 0.90 1.05
C -0.42 -1.50 0.74
C 1.00 -1.66 1.14
H -2.04 -0.60 -0.19
H -1.09 -2.30 1.03
H 1.27 -2.71 1.18
H 0.84 2.27 -0.10
C -1.06 1.30 -1.55
C 0.78 1.19 0.03
H 1.69 -1.13 0.50
H -0.86 2.37 -1.58
F 1.80 0.67 -0.80
Cl 1.31 -1.05 2.83

Vibrational wavenumbers, cm⁻¹: 56, 85, 141, 154, 163, 216, 280, 368, 434, 490, 556, 668, 689, 782, 874, 932, 942, 970, 1028, 1089, 1118, 1154, 1206, 1254, 1291, 1295, 1345, 1419, 1428, 1456, 1480, 1495, 1519, 1533, 1535, 1704, 3029, 3092, 3102, 3116, 3135, 3164, 3166, 3180, 3196
Zero-point energy: 366.8 kJ/mol
Entropy at 298.15 K (vibrations below 60 cm^-1 counted as 60): 396.4 J/(mol K)
Rotational constants (GHz): 2.795, 0.984, 0.837

### CN(/C=C\CCl)COc1ccccc1, C11H14ClNO

28
CN(/C=C\CCl)COc1ccccc1
H 0.02 -0.95 -4.19
C -1.82 -0.77 2.59
C -0.23 -0.47 -2.12
H -0.98 3.12 -3.33
H 3.22 0.81 1.39
H -1.02 2.59 -0.91
H -0.46 1.34 -4.98
C -0.48 1.12 -3.92
H 0.58 -1.38 0.33
C -0.39 -0.99 0.64
H -2.12 0.28 2.51
C -0.80 1.83 -1.64
C -0.52 0.53 -1.20
O -0.56 0.35 0.15
H -1.83 -1.06 3.63
C -0.77 2.12 -3.00
C 0.58 -0.69 2.86
Cl 3.22 -1.32 0.43
N -0.49 -1.00 2.04
H -2.54 -1.38 2.04
C -0.21 -0.17 -3.48
H 0.35 -0.84 3.91
C 1.84 -0.29 2.57
C 2.42 0.08 1.26
H -1.19 -1.60 0.21
H -0.00 -1.48 -1.80
H 2.51 -0.25 3.42
H 1.69 0.47 0.56

Vibrational wavenumbers, cm⁻¹: 23, 36, 42, 83, 106, 137, 167, 185, 212, 252, 286, 341, 405, 418, 447, 462, 512, 518, 616, 623, 671, 683, 702, 765, 777, 831, 833, 899, 900, 940, 970, 978, 998, 1000, 1019, 1031, 1048, 1094, 1105, 1119, 1153, 1171, 1196, 1199, 1243, 1261, 1287, 1293, 1327, 1347, 1361, 1422, 1430, 1456, 1480, 1492, 1492, 1514, 1531, 1535, 1541, 1636, 1652, 1701, 3025, 3033, 3098, 3110, 3115, 3132, 3161, 3178, 3184, 3191, 3194, 3203, 3212, 3220
Zero-point energy: 610.1 kJ/mol
Entropy at 298.15 K (vibrations below 60 cm^-1 counted as 60): 494.0 J/(mol K)
Rotational constants (GHz): 0.826, 0.388, 0.303

### CN(/C=C/CCl)CP(C)C, C7H15ClNP

25
CN(/C=C/CCl)CP(C)C
C 1.08 -0.73 1.67
H -0.95 -1.45 -2.46
H -0.58 1.50 0.99
C 1.98 1.87 2.23
H 0.37 2.52 -0.10
C 0.16 1.48 0.18
H -2.94 -2.16 -0.21
H 0.74 -1.47 0.95
C 0.32 0.81 -2.18
C -2.37 -2.43 -1.10
H 0.81 1.78 -2.29
C -1.21 -0.30 -0.69
C -1.45 -1.35 -1.51
N -0.44 0.80 -0.95
H 1.88 -1.19 2.26
H 2.78 1.50 2.86
H 2.25 2.86 1.88
H -3.05 -2.73 -1.88
H 1.08 0.03 -2.22
Cl -1.47 -3.95 -0.66
P 1.75 0.74 0.80
H -1.70 -0.27 0.28
H 0.25 -0.47 2.34
H -0.36 0.68 -3.02
H 1.07 1.94 2.84

Vibrational wavenumbers, cm⁻¹: 29, 37, 74, 101, 119, 168, 193, 195, 223, 225, 236, 279, 295, 319, 362, 437, 462, 592, 669, 682, 706, 733, 803, 813, 838, 856, 896, 930, 951, 967, 970, 1099, 1116, 1149, 1181, 1202, 1262, 1280, 1292, 1318, 1331, 1335, 1392, 1416, 1454, 1466, 1468, 1471, 1477, 1483, 1494, 1495, 1521, 1702, 3003, 3012, 3018, 3022, 3072, 3085, 3092, 3108, 3109, 3126, 3126, 3133, 3150, 3153, 3199
Zero-point energy: 556.1 kJ/mol
Entropy at 298.15 K (vibrations below 60 cm^-1 counted as 60): 484.0 J/(mol K)
Rotational constants (GHz): 1.513, 0.443, 0.373

### CN(/C=C/CF)CC(N)=O, C6H11FN2O

21
CN(/C=C/CF)CC(N)=O
H 1.82 3.61 1.01
H 0.45 -0.70 2.08
C 1.28 1.60 0.48
H 1.95 1.09 1.15
H -1.14 -3.19 -2.10
C 0.22 0.99 -0.07
C 1.60 3.01 0.13
N -0.95 -2.37 -1.55
C 0.58 -1.11 1.07
H -0.43 1.54 -0.74
C -1.90 -1.94 -0.69
H 0.78 3.47 -0.42
F 2.74 3.08 -0.68
N -0.15 -0.34 0.08
O -2.96 -2.50 -0.51
H 0.22 -2.13 1.06
H 1.64 -1.11 0.84
H -2.07 0.16 -0.52
H -2.02 -0.69 1.02
C -1.56 -0.63 0.03
H -0.10 -1.85 -1.67

Vibrational wavenumbers, cm⁻¹: 36, 57, 84, 112, 128, 206, 236, 259, 291, 331, 361, 397, 420, 503, 539, 564, 654, 687, 819, 880, 892, 967, 974, 1005, 1013, 1092, 1109, 1147, 1155, 1229, 1244, 1280, 1327, 1352, 1372, 1382, 1408, 1421, 1463, 1478, 1502, 1517, 1524, 1600, 1710, 1776, 3000, 3032, 3058, 3097, 3100, 3111, 3140, 3161, 3198, 3600, 3743
Zero-point energy: 459.0 kJ/mol
Entropy at 298.15 K (vibrations below 60 cm^-1 counted as 60): 440.6 J/(mol K)
Rotational constants (GHz): 3.504, 0.471, 0.467